Torsional energies, calculated (gas phase, the rest relaxed at each angle, atoms numbered as in the SMILES, hydrogens last, ±0.004 eV):

**CC[C@@H](Cl)C(F)(F)F**

C2-C3-C5-F6 angle (degrees)	relative energy (eV)
-165	0.030
-150	0.107
-135	0.190
-120	0.226
-105	0.189
-90	0.109
-75	0.034
-60	0.000
-45	0.022
-30	0.093
-15	0.180
0	0.225
15	0.194
30	0.112
45	0.034
60	0.000
75	0.027
90	0.105
105	0.190
120	0.226
135	0.185
150	0.103
165	0.029
180	0.000

**C[S@@](=O)[C@@H]1COC1=O**

C1-S2-C4-C5 angle (degrees)	relative energy (eV)
-165	0.067
-150	0.126
-135	0.160
-120	0.152
-105	0.111
-90	0.069
-75	0.057
-60	0.102
-45	0.202
-30	0.314
-15	0.392
0	0.405
15	0.355
30	0.279
45	0.200
60	0.140
75	0.130
90	0.154
105	0.175
120	0.167
135	0.117
150	0.046
165	0.000
180	0.014

**CC#CCC(=N)c1ccccc1**

C4-C5-C7-C8 angle (degrees)	relative energy (eV)
-165	0.009
-150	0.000
-135	0.015
-120	0.046
-105	0.078
-90	0.091
-75	0.076
-60	0.045
-45	0.014
-30	0.000
-15	0.009
0	0.025
15	0.009
30	0.000
45	0.014
60	0.045
75	0.076
90	0.091
105	0.078
120	0.046
135	0.015
150	0.000
165	0.009
180	0.025